Conformers, computed (gas phase, atoms numbered as in the SMILES, hydrogens last, ±0.1 kcal/mol)

**O=Cc1ccc2c(C(=O)O)c[nH]c2c1**

conformer	shape	relative energy (kcal/mol)
1	O1-C2-C3-C4 -180°; C6-C7-C8-O9 0°; C7-C8-O10-H18 -180°	0.00
2	O1-C2-C3-C4 -180°; C6-C7-C8-O9 -180°; C7-C8-O10-H18 -180°	0.48
3	O1-C2-C3-C4 0°; C6-C7-C8-O9 -180°; C7-C8-O10-H18 180°	0.91
4	O1-C2-C3-C4 -180°; C6-C7-C8-O9 -163°; C7-C8-O10-H18 8°	6.85
5	O1-C2-C3-C4 180°; C6-C7-C8-O9 7°; C7-C8-O10-H18 5°	6.91

**O=Cc1ccc2c(C=O)c[nH]c2c1**

conformer	shape	relative energy (kcal/mol)
1	O1-C2-C3-C4 -179°; C6-C7-C8-O9 0°	0.00
2	O1-C2-C3-C4 0°; C6-C7-C8-O9 0°	0.63
3	O1-C2-C3-C4 -180°; C6-C7-C8-O9 -180°	1.58

**OCc1c[nH]c2cc(Cl)ccc12**

conformer	shape	relative energy (kcal/mol)
1	H13-O1-C2-C3 49°; O1-C2-C3-C4 -120°	0.00
2	H13-O1-C2-C3 179°; O1-C2-C3-C4 0°	1.38
3	H13-O1-C2-C3 -47°; O1-C2-C3-C4 -59°	1.46